Conformers, computed (gas phase, atoms numbered as in the SMILES, hydrogens last, ±0.1 kcal/mol)

CS/C=C/C(=O)CSC:

conformer: shape | energy above the lowest (kcal/mol)
1: C1-S2-C3-C4 179°; C3-C4-C5-O6 -1°; C4-C5-C7-S8 72°; C5-C7-S8-C9 63° | 0.00
2: C1-S2-C3-C4 -180°; C3-C4-C5-O6 3°; C4-C5-C7-S8 -74°; C5-C7-S8-C9 -64° | 0.00
3: C1-S2-C3-C4 -174°; C3-C4-C5-O6 -176°; C4-C5-C7-S8 -79°; C5-C7-S8-C9 -62° | 1.10
4: C1-S2-C3-C4 -177°; C3-C4-C5-O6 2°; C4-C5-C7-S8 172°; C5-C7-S8-C9 67° | 2.24

CS/C=C/C(=O)C[SiH3]:

1: C1-S2-C3-C4 -176°; C3-C4-C5-O6 1°; C4-C5-C7-Si8 83° | 0.00
2: C1-S2-C3-C4 -180°; C3-C4-C5-O6 0°; C4-C5-C7-Si8 180° | 0.83
3: C1-S2-C3-C4 -178°; C3-C4-C5-O6 -176°; C4-C5-C7-Si8 -85° | 0.84
4: C1-S2-C3-C4 -180°; C3-C4-C5-O6 -180°; C4-C5-C7-Si8 -180° | 1.16

CS/C=C\C(=O)C[SiH3]:

1: C1-S2-C3-C4 -179°; C3-C4-C5-O6 -179°; C4-C5-C7-Si8 84° | 0.00
2: C1-S2-C3-C4 -180°; C3-C4-C5-O6 -180°; C4-C5-C7-Si8 180° | 0.17